**Deprotonation enthalpies (computed, isolated molecules, 298.15 K, ±0.5 kcal/mol)**

NCc1nocc1F

ion formed: atom, deprotonation enthalpy (kcal/mol)
- [NH-]Cc1nocc1F: N, 384.8

Cc1ccc(CO)nc1

- Cc1ccc(C[O-])nc1: O, 371.2

Cc1ncnn1C(=O)O

- Cc1ncnn1C(=O)[O-]: O, 326.2

C=CC=C(C=O)C(=O)O

- C=CC=C(C=O)C(=O)[O-]: O, 334.4

COCO

- COC[O-]: O, 367.9

O=C(CO)N=CC1CO1

- O=C([CH-]O)N=CC1CO1: C, 349.7
- O=C(C[O-])N=CC1CO1: O, 368.9